Distorted molecules: calculated positions (pm) and forces (nN, ±0.014); atoms in the order of the SMILES, hydrogens last

CC#CCCCCC:

Energy above the relaxed shape: 159 zJ

atom x y z Fx Fy Fz
C1 -347.3 -126.0 139.8 -2.337 -5.748 0.146
C2 -220.8 -156.3 76.8 -7.533 1.932 4.082
C3 -115.6 -175.0 32.8 9.606 -1.728 -3.627
C4 19.7 -197.2 -23.8 0.183 -5.021 2.974
C5 71.8 -81.7 -98.1 4.284 1.113 -2.349
C6 99.8 38.7 -9.3 -2.235 0.564 -4.145
C7 150.0 156.8 -92.2 -1.659 1.023 0.840
C8 171.3 274.3 2.0 2.882 1.851 0.153
H9 -367.3 -25.1 150.1 -0.721 3.224 -0.336
H10 -428.0 -182.0 81.8 1.125 1.864 0.890
H11 -359.8 -169.9 241.8 0.944 0.395 -1.064
H12 97.1 -230.1 62.5 -2.813 1.571 -2.650
H13 14.3 -292.5 -84.3 0.111 1.763 0.479
H14 9.3 -45.5 -180.4 -0.459 -0.699 0.274
H15 170.8 -113.6 -150.0 -2.306 0.808 1.309
H16 7.6 64.9 39.2 -0.914 0.474 0.429
H17 166.8 18.1 66.0 2.749 -1.039 2.631
H18 247.8 133.3 -132.3 -0.070 -0.282 -0.999
H19 74.3 187.4 -173.5 2.045 -1.049 1.676
H20 210.8 361.1 -54.4 -0.616 -0.372 0.171
H21 256.3 257.8 76.7 -2.230 -0.332 -1.145
H22 81.2 308.2 52.4 -0.034 -0.311 0.264

C/N=C(\CN)CC=O:

Energy above the relaxed shape: 1294 zJ

atom x y z Fx Fy Fz
C1 37.0 126.9 -201.5 22.859 4.493 0.781
N2 129.4 64.0 -99.2 -4.911 0.237 -4.044
C3 56.1 -18.8 -35.0 -4.858 6.125 -0.007
C4 -113.5 -24.1 -41.0 6.231 9.588 2.726
N5 -159.2 -119.6 34.5 -8.578 -10.626 11.704
C6 111.1 -50.2 91.5 6.203 -17.174 -3.935
C7 86.5 12.3 209.9 -11.408 0.515 10.181
O8 -23.4 -5.0 289.1 8.889 1.239 -6.540
H9 -29.4 185.4 -171.9 -7.925 9.199 5.975
H10 132.6 199.6 -284.0 -5.027 -2.785 3.813
H11 -7.8 80.6 -266.5 -6.185 -10.257 -10.753
H12 -138.1 -39.7 -134.2 -1.782 -1.401 -8.277
H13 -165.1 78.4 -16.6 2.792 -1.042 -0.537
H14 -132.3 -115.5 153.3 -2.181 0.556 -7.292
H15 -278.7 -140.8 19.4 7.714 1.540 1.370
H16 226.2 -90.5 72.4 -3.592 3.605 1.123
H17 79.7 -167.6 94.0 -0.277 3.407 1.532
H18 158.4 82.3 234.3 2.036 2.781 2.181

CC(=O)CC(=O)/N=C\[Si](C)(C)C:

Energy above the relaxed shape: 1825 zJ

atom x y z Fx Fy Fz
C1 206.3 269.4 207.8 -1.942 -13.461 8.969
C2 119.9 127.9 138.5 6.964 10.585 34.401
O3 114.9 128.9 34.0 -3.133 -3.127 -32.979
C4 77.6 62.2 257.8 -3.823 -10.160 4.089
C5 -38.6 -62.7 191.6 12.984 -2.596 6.029
O6 2.7 -182.2 211.7 -4.834 4.758 -1.646
N7 -123.4 2.8 123.4 -3.163 0.139 6.862
C8 -171.8 -5.5 14.1 -3.723 -1.360 -12.496
Si9 -81.9 -87.7 -146.4 -1.870 2.545 3.003
C10 71.4 -165.8 -92.6 -5.422 -9.638 -9.310
C11 -214.7 -195.3 -217.4 2.932 1.243 -1.683
C12 -66.6 57.5 -259.4 33.187 -18.295 1.212
H13 253.8 306.2 137.7 6.664 7.063 -10.495
H14 142.8 313.5 269.9 -4.941 4.554 2.460
H15 277.3 232.8 289.9 -0.538 0.062 -2.232
H16 15.2 110.9 344.8 2.761 -0.315 -3.461
H17 174.6 -4.5 307.8 -4.665 3.210 -2.473
H18 -275.0 35.7 -18.1 2.053 0.003 1.954
H19 65.8 -256.1 -36.5 -1.084 -0.728 1.458
H20 115.8 -219.9 -195.3 -1.659 2.342 3.055
H21 146.6 -117.8 -63.2 9.201 7.166 4.105
H22 -227.7 -278.1 -156.4 -1.678 -1.986 2.643
H23 -299.7 -125.2 -228.4 0.333 -1.770 -1.005
H24 -163.6 -247.7 -302.4 -1.805 1.733 -0.425
H25 -6.6 13.2 -356.9 -3.432 2.336 3.039
H26 35.4 152.5 -221.8 -4.451 -4.957 -1.032
H27 -127.9 112.1 -265.3 -24.914 20.652 -4.044

CN(Cc1ccc([N+](=O)[O-])cc1)C(=O)CCCO:

Energy above the relaxed shape: 448 zJ

atom x y z Fx Fy Fz
C1 135.2 -197.8 -21.7 -0.452 1.978 2.295
N2 -3.2 -168.9 22.0 1.055 -2.445 -6.830
C3 -24.6 -123.2 150.1 -0.193 -0.179 3.103
C4 32.2 10.2 176.0 2.389 4.213 2.543
C5 22.5 116.2 85.1 -2.560 -7.522 -0.133
C6 74.2 235.1 105.2 -0.044 7.533 -3.670
C7 131.3 260.7 219.5 6.919 1.284 8.640
N8 202.1 396.9 249.3 -6.287 1.000 -8.202
O9 251.0 415.7 354.8 1.847 0.792 2.084
O10 179.5 484.8 153.5 2.146 -3.507 4.921
C11 155.8 160.6 322.1 0.604 8.291 -0.537
C12 103.1 44.0 299.8 -3.300 -10.379 -0.210
C13 -107.3 -164.2 -73.4 13.227 -1.134 1.446
O14 -210.9 -135.1 -37.9 -13.549 2.958 3.688
C15 -71.5 -185.6 -212.1 1.189 -4.736 -4.915
C16 -182.5 -144.0 -304.4 -1.273 -4.793 -3.707
C17 -183.7 -4.9 -330.1 3.386 8.450 -3.611
O18 -175.8 77.2 -214.6 -1.278 -0.548 2.029
H19 187.6 -105.9 -53.9 -0.391 -0.541 -0.083
H20 141.6 -272.4 -99.0 -0.214 -0.465 -0.030
H21 184.6 -229.0 70.9 0.422 -0.527 -0.666
H22 -129.3 -126.6 172.2 -1.281 0.417 -0.193
H23 16.2 -192.4 222.0 0.765 -0.615 0.580
H24 -30.0 101.6 -4.2 -1.096 -0.713 -2.097
H25 63.4 320.6 35.2 0.145 -1.468 0.520
H26 198.1 191.3 418.1 0.194 -0.336 -0.903
H27 114.4 -38.9 382.0 -0.492 2.427 -2.773
H28 23.7 -144.2 -250.5 -0.696 0.005 1.143
H29 -63.4 -298.8 -232.2 0.347 2.173 1.084
H30 -174.2 -194.0 -411.3 0.025 1.016 3.447
H31 -281.5 -171.7 -267.7 0.343 -0.574 0.363
H32 -86.8 33.6 -389.9 -2.967 -1.878 1.708
H33 -266.5 31.3 -393.9 0.115 -0.825 0.439
H34 -234.2 39.0 -144.6 0.955 0.647 -1.473

C#CC/C=C\CC=[N+]=[N-]:

Energy above the relaxed shape: 1558 zJ

atom x y z Fx Fy Fz
C1 89.6 339.3 106.7 44.176 51.103 20.542
C2 23.2 270.7 80.3 -44.003 -52.700 -20.987
C3 -30.3 142.6 15.7 -0.809 5.864 -10.772
C4 64.9 63.7 -97.6 -10.313 -8.536 19.261
C5 76.3 -68.4 -61.1 9.375 3.268 -9.951
C6 43.7 -154.7 44.9 -4.507 -5.442 2.647
C7 -105.3 -240.6 -3.2 2.839 10.812 -0.469
N8 -182.8 -176.8 -87.7 -5.832 4.754 -3.677
N9 -260.6 -106.2 -152.5 7.216 -6.250 5.596
H10 139.4 429.7 147.8 -0.519 -2.582 -1.338
H11 -141.2 176.6 -83.5 4.464 -0.799 4.631
H12 -79.0 66.0 60.3 -2.178 -2.437 3.796
H13 105.0 112.9 -163.4 6.847 7.410 -11.308
H14 170.5 -116.2 -136.8 -4.865 1.356 2.963
H15 124.1 -246.8 45.7 -3.468 4.096 1.251
H16 9.9 -99.3 141.5 1.831 -2.268 -2.148
H17 -99.7 -338.2 -0.2 -0.257 -7.650 -0.041

COO[C@@H]1C[C@@H](C(N)=O)CO1:

Energy above the relaxed shape: 84 zJ

atom x y z Fx Fy Fz
C1 308.4 92.5 -125.6 -0.496 -0.690 -2.376
O2 225.0 181.6 -54.5 0.106 -0.686 0.355
O3 167.5 97.2 50.0 -1.711 0.580 0.293
C4 25.2 94.0 24.4 2.340 -0.122 -1.015
C5 -39.2 25.0 145.9 3.098 0.761 -0.276
C6 -88.8 -103.2 82.6 -2.115 -4.376 5.306
C7 -238.5 -98.9 68.6 -4.822 0.390 -1.222
N8 -281.9 -20.8 -41.8 1.541 -2.577 3.789
O9 -321.2 -155.2 144.3 3.554 2.053 -2.601
C10 -14.7 -121.0 -43.2 3.525 0.276 0.577
O11 2.0 11.6 -90.2 -0.752 1.536 -0.142
H12 382.8 45.8 -60.3 -0.239 0.223 -0.154
H13 358.5 154.7 -203.8 -0.563 -0.714 1.110
H14 245.1 13.6 -177.4 1.318 1.386 1.035
H15 -5.4 195.9 -0.7 -0.151 -0.487 0.123
H16 -114.4 88.4 188.9 -0.699 0.052 0.302
H17 42.3 9.7 221.9 -1.391 -0.029 -1.124
H18 -74.3 -192.2 153.7 0.005 1.956 -1.566
H19 -379.8 -14.0 -54.9 -0.857 0.293 -0.429
H20 -213.6 22.2 -100.1 0.106 0.404 -0.624
H21 -62.5 -182.9 -115.2 -0.703 -0.366 -1.131
H22 86.9 -162.4 -21.7 -1.090 0.135 -0.226